A relaxed molecule: calculated positions (Å); atoms in the order of the SMILES, hydrogens last

N#Cc1cc(-c2cccs2)n[nH]1:

atom,x (Å),y (Å),z (Å)
N1,-3.882,-1.645,-2.891
C2,-3.113,-1.122,-2.201
C3,-2.180,-0.467,-1.355
C4,-0.920,-0.838,-0.937
C5,-0.495,0.228,-0.115
C6,0.765,0.366,0.593
C7,1.814,-0.517,0.615
C8,2.895,-0.062,1.413
C9,2.643,1.155,1.979
S10,1.099,1.755,1.549
N11,-1.430,1.180,-0.037
N12,-2.438,0.740,-0.793
H13,-0.397,-1.740,-1.195
H14,1.811,-1.455,0.081
H15,3.813,-0.610,1.560
H16,3.282,1.732,2.625
H17,-3.268,1.297,-0.893